Tautomeric equilibria, computed (gas phase, 298.15 K, ±0.4 kcal/mol)

tautomer A	tautomer B	ΔH (A to B) (kcal/mol)	ΔG (A to B) (kcal/mol)
CC(=O)SCC=C(C)O	CC(=O)CCSC(C)=O	-6.6	-7.9
C=C(O)CCSC(C)=O	CC(=O)CCSC(C)=O	-11.2	-12.7
C=C(O)CCSC(=C)O	CC(=O)CCSC(C)=O	-33.8	-35.8
C=C(O)SCCC(C)=O	CC(=O)CCSC(C)=O	-18.3	-19.8